Computed isomers (isolated molecules, 298.15 K)

**C10H12O3 (±2 kJ/mol)**

| isomer | ΔH relative to the lowest isomer listed (kJ/mol) |
| --- | --- |
| C=C/C=C(/C(=O)OC)C(=O)C(=C)C | 159 |
| C=C/C=C(\CC=C)C(=O)CC(=O)O | 126 |
| COC(=O)[C@@H](CO)c1ccccc1 | 11 |
| COC(=O)[C@@H](O)Cc1ccccc1 | 2 |
| CCOC(=O)[C@@H](O)c1ccccc1 | 0 |
| C[C@@H](O)C(=O)OCc1ccccc1 | 0 |

**C13H13F3O (±1.1 kJ/mol)**

| isomer | ΔH relative to the lowest isomer listed (kJ/mol) |
| --- | --- |
| C=C(CO/C=C\Cc1ccccc1)C(F)(F)F | 2 |
| C=C(CO/C=C/Cc1ccccc1)C(F)(F)F | 0 |

**C16H32NOPS2 (±1.3 kJ/mol)**

| isomer | ΔH relative to the lowest isomer listed (kJ/mol) |
| --- | --- |
| CC[C@@H]1CN[C@@]2(P(C)C)[C@@H](CC)C[C@H](O[C@H](C)S)SC[C@H]12 | 28 |
| CC[C@@H]1CN[C@@]2(P(C)C)[C@H](CC)C[C@@H](O[C@@H](C)S)SC[C@H]12 | 18 |
| CC[C@@H]1CN[C@@]2(P(C)C)[C@@H](CC)C[C@H](O[C@H](C)S)SC[C@@H]12 | 1 |
| CC[C@@H]1CN[C@@]2(P(C)C)[C@@H](CC)C[C@@H](O[C@@H](C)S)SC[C@@H]12 | 0 |

**C10H10N2O2 (±1 kJ/mol)**

| isomer | ΔH relative to the lowest isomer listed (kJ/mol) |
| --- | --- |
| O=C1N[C@@H](c2ccncc2)[C@H]1[C@H]1CO1 | 6 |
| O=C1N[C@@H](c2ccncc2)[C@@H]1[C@@H]1CO1 | 5 |
| O=C1N[C@@H](c2ccncc2)[C@H]1[C@@H]1CO1 | 3 |
| O=C1N[C@@H](c2ccncc2)[C@@H]1[C@H]1CO1 | 0 |

**C10H19NO2S2 (±3 kJ/mol)**

| isomer | ΔH relative to the lowest isomer listed (kJ/mol) |
| --- | --- |
| CCO[C@@H]1CN[C@@H]2COCC[C@H]2S[C@H]1S | 90 |
| CS(=O)(=O)[C@@]1(CCN)CCS[C@H]2CC[C@H]21 | 79 |
| O=S(=O)(NC1CCCCCC1)[C@@H]1CCS1 | 56 |
| O=S(=O)([C@@H]1CCCNC1)[C@@H]1CCCCS1 | 0 |

**C11H7N7 (±1.2 kJ/mol)**

| isomer | ΔH relative to the lowest isomer listed (kJ/mol) |
| --- | --- |
| C(=N/c1ccnnc1)/c1nncc2ncncc12 | 23 |
| C(=N\c1ccnnc1)/c1nncc2ncncc12 | 0 |

**C6H11NO3 (±1.9 kJ/mol)**

| isomer | ΔH relative to the lowest isomer listed (kJ/mol) |
| --- | --- |
| COCC(=O)CC(=O)CN | 55 |
| C=C(C)N(COC)C(=O)O | 0 |

**C6H5F (±1.4 kJ/mol)**

| isomer | ΔH relative to the lowest isomer listed (kJ/mol) |
| --- | --- |
| C#CCC=C=CF | 363 |
| C#CC[C@@H](F)C#C | 354 |
| C#CC=C=CCF | 343 |
| C#C/C=C/C(=C)F | 258 |
| Fc1ccccc1 (fluorobenzene) | 0 |